Geometry and vibrations (computed, isolated molecules, Å, at the energy minimum):

CC(C)(C)[C@H]1CCC[C@H](C(N)=O)O1, C10H19NO2:

32
CC(C)(C)[C@H]1CCC[C@H](C(N)=O)O1
H -2.373 1.204 0.523
C 0.586 -1.949 -1.955
C -0.333 2.242 -1.035
C 0.154 0.146 0.218
C -0.555 -1.835 -0.935
C 0.323 -0.630 1.515
C -0.318 -2.700 0.290
H 1.117 0.123 -0.315
H 0.605 3.432 1.155
H -0.007 -3.689 -0.040
H 1.809 2.218 0.722
H 0.147 -0.058 -2.610
C 0.721 -2.068 1.204
O -0.835 -0.480 -0.609
H -1.114 1.770 -1.629
C 0.819 2.363 1.159
H 0.819 -2.646 2.122
H 0.621 2.142 -1.560
H 1.413 -0.886 -3.481
H -0.560 3.305 -0.960
H 0.852 2.036 2.197
H -1.266 -2.794 0.824
O 1.272 -2.949 -2.054
H 1.083 -0.150 2.132
H -1.567 1.411 2.083
H -0.618 -0.619 2.069
C -1.605 1.764 1.053
H 1.697 -2.081 0.710
H -1.448 -2.183 -1.459
H -1.897 2.815 1.074
C -0.251 1.620 0.361
N 0.708 -0.875 -2.769

Vibrational wavenumbers, cm⁻¹: 49, 61, 87, 131, 172, 223, 233, 260, 262, 280, 288, 302, 323, 338, 361, 402, 426, 449, 484, 502, 532, 560, 577, 660, 720, 778, 827, 867, 886, 919, 923, 952, 955, 963, 984, 1020, 1037, 1061, 1076, 1089, 1101, 1119, 1155, 1188, 1234, 1250, 1268, 1295, 1305, 1316, 1344, 1366, 1377, 1389, 1391, 1396, 1403, 1405, 1412, 1430, 1475, 1487, 1487, 1495, 1501, 1505, 1511, 1515, 1533, 1604, 1764, 2956, 3021, 3028, 3034, 3036, 3044, 3046, 3058, 3090, 3094, 3099, 3101, 3107, 3116, 3118, 3122, 3126, 3602, 3745
Zero-point energy: 751.1 kJ/mol
Entropy at 298.15 K (vibrations below 60 cm^-1 counted as 60): 479.2 J/(mol K)
Rotational constants (GHz): 1.272, 0.595, 0.492

CC(C)(C)[C@H]1CCC[C@@H](C(N)=O)O1, C10H19NO2:

32
CC(C)(C)[C@H]1CCC[C@@H](C(N)=O)O1
C -3.009 0.003 -1.112
H 0.481 2.036 -2.150
H -0.838 -0.287 2.445
H 3.158 0.079 0.864
H 1.551 -2.156 2.151
H 1.041 0.793 -3.255
H 2.820 0.043 2.591
H -2.542 -1.316 0.372
O -0.860 -0.105 -0.051
N -3.261 -1.008 -0.255
C 1.055 -0.207 1.378
O -3.824 0.457 -1.893
H 1.843 -2.002 0.423
C 0.508 0.956 -2.319
H 2.234 0.724 -1.042
H 0.191 -2.168 1.025
H 0.590 -0.301 3.487
C 1.244 0.285 -1.162
C 0.163 0.119 2.575
H 0.076 1.199 2.711
H 2.408 1.475 1.649
C 0.448 0.440 0.126
C 1.164 -1.723 1.228
H -1.503 0.967 -3.159
H -4.180 -1.409 -0.237
H 0.337 1.516 0.335
C -0.917 0.428 -2.416
H 1.371 -0.778 -1.376
C -1.597 0.561 -1.062
H -0.909 -0.629 -2.695
H -1.688 1.624 -0.804
C 2.443 0.384 1.627

Vibrational wavenumbers, cm⁻¹: 37, 48, 109, 120, 128, 209, 234, 250, 261, 263, 276, 289, 308, 332, 356, 375, 410, 451, 464, 514, 526, 569, 597, 631, 727, 781, 852, 861, 900, 924, 943, 952, 954, 961, 991, 1021, 1041, 1059, 1075, 1100, 1123, 1138, 1147, 1183, 1224, 1250, 1267, 1292, 1306, 1314, 1339, 1346, 1378, 1382, 1393, 1400, 1402, 1406, 1423, 1434, 1480, 1486, 1488, 1493, 1495, 1502, 1510, 1514, 1528, 1605, 1767, 2945, 2992, 3025, 3028, 3030, 3036, 3042, 3047, 3087, 3099, 3101, 3103, 3109, 3117, 3117, 3122, 3126, 3606, 3750
Zero-point energy: 750.0 kJ/mol
Entropy at 298.15 K (vibrations below 60 cm^-1 counted as 60): 484.3 J/(mol K)
Rotational constants (GHz): 1.299, 0.536, 0.429

Nc1ccc([C@H]2C[C@H]2[N+](=O)[O-])cc1, C9H10N2O2:

23
Nc1ccc([C@H]2C[C@H]2[N+](=O)[O-])cc1
C 1.113 -1.423 -0.604
H 1.844 -1.537 1.471
O -1.602 -3.093 0.651
H 0.781 2.932 1.023
H 1.920 0.764 0.825
H -2.354 1.516 -1.524
H -2.494 3.588 -0.293
N -1.498 3.620 -0.154
H 1.470 -1.656 -1.600
C 0.441 -0.102 -0.463
C 1.870 -2.053 0.524
H -1.213 -0.653 -1.716
C 0.344 2.148 0.419
N -0.600 -2.459 0.959
C -1.416 1.353 -1.009
C 0.569 -2.652 0.101
C -0.767 0.134 -1.121
C -0.870 2.376 -0.231
H 2.761 -2.621 0.308
C 0.986 0.923 0.303
H 0.500 -3.586 -0.427
O -0.524 -1.672 1.888
H -1.263 4.150 0.668

Vibrational wavenumbers, cm⁻¹: 30, 48, 69, 136, 160, 265, 282, 302, 365, 374, 415, 446, 485, 527, 551, 629, 651, 662, 706, 735, 784, 829, 836, 839, 850, 870, 945, 954, 972, 976, 1034, 1077, 1086, 1102, 1127, 1140, 1146, 1192, 1199, 1251, 1308, 1326, 1352, 1358, 1406, 1413, 1466, 1481, 1565, 1604, 1632, 1658, 1677, 3150, 3158, 3169, 3172, 3185, 3191, 3243, 3257, 3568, 3670
Zero-point energy: 478.8 kJ/mol
Entropy at 298.15 K (vibrations below 60 cm^-1 counted as 60): 440.5 J/(mol K)
Rotational constants (GHz): 1.629, 0.515, 0.467

Cc1c(CNc2cnon2)cccc1[C@H](C)[C@@H]1CCSC1, C16H21N3OS:

42
Cc1c(CNc2cnon2)cccc1[C@H](C)[C@@H]1CCSC1
H 2.963 3.184 -1.562
H -0.349 0.678 1.939
H -2.932 1.773 -1.002
C 0.988 2.545 -2.235
C -0.133 -2.258 -1.425
C 0.428 -3.967 2.763
C -0.983 -0.107 -2.040
H 1.284 -3.589 0.239
H -0.936 -3.167 1.527
H -1.406 -4.530 3.980
C 1.981 2.957 -1.155
H 1.828 -2.251 1.229
H 1.148 3.158 -3.124
H -1.111 4.552 -0.512
S 1.286 4.457 -0.384
H -0.374 4.964 -2.064
N 0.422 -5.363 4.486
H 0.050 -3.299 -1.657
N 1.670 -4.357 2.886
H -1.477 0.533 -2.760
C 0.946 -2.694 0.769
H 1.299 0.866 1.368
O 1.673 -5.221 3.968
C -0.353 -4.607 3.772
H 0.790 -0.636 2.142
C 0.064 -0.399 0.122
H 1.124 1.501 -2.515
H -1.103 -1.842 -3.297
H -1.152 2.755 -2.491
C -0.412 2.828 -1.689
C 0.479 0.152 1.464
H -2.557 1.454 0.689
C -2.297 2.075 -0.168
C 0.285 -1.750 -0.198
H 2.089 2.180 -0.399
C -0.558 0.432 -0.823
N 0.014 -3.044 1.839
H -2.530 3.109 0.084
C -0.329 4.282 -1.217
H -0.222 2.192 0.330
C -0.775 -1.442 -2.347
C -0.820 1.895 -0.533

Vibrational wavenumbers, cm⁻¹: 19, 26, 35, 39, 64, 84, 107, 121, 137, 144, 163, 170, 202, 232, 241, 279, 301, 336, 346, 367, 405, 409, 431, 487, 494, 508, 541, 544, 586, 608, 622, 646, 703, 707, 710, 738, 744, 794, 813, 822, 854, 859, 871, 896, 901, 907, 919, 931, 948, 972, 988, 991, 1007, 1013, 1034, 1049, 1060, 1067, 1078, 1093, 1104, 1106, 1124, 1138, 1179, 1191, 1206, 1217, 1226, 1237, 1242, 1278, 1289, 1299, 1303, 1316, 1322, 1346, 1354, 1368, 1401, 1411, 1419, 1427, 1481, 1484, 1487, 1490, 1498, 1500, 1502, 1507, 1512, 1516, 1537, 1545, 1634, 1641, 1645, 3028, 3032, 3032, 3040, 3051, 3064, 3070, 3077, 3089, 3098, 3108, 3108, 3115, 3127, 3130, 3157, 3170, 3176, 3200, 3270, 3598
Zero-point energy: 923.4 kJ/mol
Entropy at 298.15 K (vibrations below 60 cm^-1 counted as 60): 610.4 J/(mol K)
Rotational constants (GHz): 0.612, 0.116, 0.109

NCOCN, C2H8N2O:

13
NCOCN
H -1.428 0.444 -1.032
H -1.828 0.736 1.837
N -2.145 0.541 0.898
H -2.513 -0.399 0.891
H 1.457 0.899 -0.598
C -1.062 0.654 -0.022
H 2.480 -0.843 0.625
H 0.717 -0.337 -1.635
H -0.681 1.680 -0.001
H 1.803 -1.979 -0.327
O -0.007 -0.245 0.292
N 2.135 -1.025 -0.307
C 1.075 -0.126 -0.623

Vibrational wavenumbers, cm⁻¹: 97, 106, 208, 339, 361, 442, 501, 835, 869, 937, 958, 1050, 1069, 1163, 1204, 1252, 1274, 1393, 1399, 1399, 1457, 1528, 1537, 1677, 1680, 3002, 3010, 3045, 3048, 3522, 3523, 3608, 3609
Zero-point energy: 305.7 kJ/mol
Entropy at 298.15 K (vibrations below 60 cm^-1 counted as 60): 321.4 J/(mol K)
Rotational constants (GHz): 20.833, 2.266, 2.145

C=CO[C@H](/C=C\CN)c1ccco1, C10H13NO2:

26
C=CO[C@H](/C=C\CN)c1ccco1
C 0.061 -2.463 -0.524
H 0.179 -3.487 -0.185
C 0.023 1.244 1.997
H 2.668 -2.706 -1.188
H 3.080 1.715 0.857
C -0.661 -1.641 0.241
H -0.843 1.288 2.633
H -3.773 1.352 0.240
N 2.241 -1.874 -1.574
C -2.151 2.226 -0.796
C 2.066 1.507 1.142
H 0.395 -1.194 -2.226
C 0.090 0.639 0.787
C -0.876 -0.178 -0.011
H -2.740 3.081 -1.084
C -2.741 1.276 -0.070
H 2.363 -1.142 -0.885
H -0.747 0.058 -1.070
H -1.102 -1.999 1.163
C 1.319 1.814 2.227
O 1.331 0.787 0.245
H -1.116 2.197 -1.097
C 0.806 -2.096 -1.776
H 0.694 -2.892 -2.513
H 1.643 2.377 3.084
O -2.209 0.112 0.384

Vibrational wavenumbers, cm⁻¹: 27, 36, 70, 80, 104, 132, 152, 232, 245, 260, 309, 340, 395, 452, 518, 566, 607, 624, 684, 706, 731, 744, 815, 831, 840, 871, 881, 897, 913, 959, 968, 987, 990, 1004, 1023, 1052, 1093, 1099, 1111, 1164, 1200, 1224, 1239, 1254, 1274, 1324, 1352, 1358, 1369, 1396, 1426, 1436, 1449, 1506, 1548, 1641, 1664, 1680, 1707, 3052, 3062, 3106, 3145, 3174, 3177, 3209, 3261, 3271, 3275, 3293, 3492, 3577
Zero-point energy: 566.1 kJ/mol
Entropy at 298.15 K (vibrations below 60 cm^-1 counted as 60): 476.6 J/(mol K)
Rotational constants (GHz): 0.925, 0.690, 0.480